Tautomeric equilibria, computed (gas phase, 298.15 K, ±1.7 kJ/mol)

tautomer A,tautomer B,ΔH (A to B) (kJ/mol),ΔG (A to B) (kJ/mol)
O=C1CCC1Br,OC1=CCC1Br,49,50
O=C1CCC1Br,OC1=C(Br)CC1,47,48
CC(=O)ON=CN,C=C(O)ON=CN,94,94
CC(=O)ON=CN,C=C(O)ONC=N,138,144
CC(=O)ON=CN,CC(=O)ONC=N,42,41
CC(=O)SCC(C)C,C=C(O)SCC(C)C,88,91
CC(=O)c1cocc1N,C=C(O)c1cocc1N,63,66
COCC(=O)OCSC,COC=C(O)OCSC,103,102
Nc1ccc(C=O)cn1,N=C1C=CC(C=O)C=N1,140,137
Nc1ccc(C=O)cn1,N=C1C=CC(=CO)C=N1,117,117
Nc1ccc(C=O)cn1,N=c1ccc(C=O)c[nH]1,46,47
CC(=O)OCC(C)CS,C=C(O)OCC(C)CS,108,110
Sc1ncccn1,S=c1nccc[nH]1,30,31
O=Cc1cocc1S,O=CC1=COCC1=S,27,26
O=C(CO)OC[N+](=O)[O-],O=C(CO)OC=[N+]([O-])O,70,68
O=C(CO)OC[N+](=O)[O-],O=CC(O)OC=[N+]([O-])O,114,119
O=C(CO)OC[N+](=O)[O-],O=CC(O)OC[N+](=O)[O-],64,65
O=C(CO)OC[N+](=O)[O-],[O-][N+](O)=COC(O)=CO,177,175
NC(CO)C(=O)OCS,NC(C=O)C(O)OCS,63,64
NC(CO)C(=O)OCS,NC(CO)=C(O)OCS,110,109
NC(CO)C(=O)OCS,NC(=CO)C(O)OCS,88,88
NC(CO)C(=O)OCS,N=C(CO)C(O)OCS,82,81
NCC=NC(=O)CCF,NCC=NC(O)=CCF,56,59